# Reaction enthalpies from bond strengths (computed, gas phase, 298.15 K, bond dissociation enthalpies in kcal/mol, ±0.4 kcal/mol)

O=C(O)C[SiH3] + O -> OO + O=CC[SiH3]: ΔH 87.7 kcal/mol
  broken: O-C in O=C(O)C[SiH3] 108.0, O-H in O 118.6
  formed: O-O in OO 50.1, C-H in O=CC[SiH3] 88.8

O=C(S)CBr + OO -> O=C(O)S + OCBr: ΔH -69.1 kcal/mol
  broken: C-C in O=C(S)CBr 77.3, O-O in OO 50.1
  formed: C-O in O=C(O)S 101.5, C-O in OCBr 95.0

O=C(S)CC1CO1 + [H][H] -> O=CS + CC1CO1: ΔH -3.9 kcal/mol
  broken: C-C in O=C(S)CC1CO1 78.2, H-H in [H][H] 104.1
  formed: C-H in O=CS 86.5, C-H in CC1CO1 99.7